# Calculated isomers (isolated molecules, 298.15 K)

## C10H9NO2S (±3 kJ/mol)

isomer: ΔH relative to the lowest isomer listed (kJ/mol)
- C[S@@](=O)[C@@H]1O[C@H]1c1ccc(C#N)cc1: 229
- C=CC(=S)Cc1ccc([N+](=O)[O-])cc1: 368
- CC(=O)Nc1ccc2cc(S)oc2c1: 0
- O/N=C(/Cc1ccco1)c1cccs1: 240
- C#CCSCc1ccc([N+](=O)[O-])cc1: 447

## C15H16O2 (±1.1 kJ/mol)

- C=C[C@@H](C#CC)O/C=C/c1ccc(OC)cc1: 2
- C=C[C@@H](C#CC)O/C=C\c1ccc(OC)cc1: 0

## C5H10BN3O3S (±2 kJ/mol)

- CNc1noc([C@@H](SC)B(O)O)n1: 0
- CC(C)(C)OB(O)Sc1nnno1: 60

## C10H13NO2 (±1 kJ/mol)

- COC[N@@]1C[C@H]1Oc1ccccc1: 10
- COC[N@@]1C[C@@H]1Oc1ccccc1: 0

## C6H8N2O2 (±1.9 kJ/mol)

- CC(=O)N[C@@H](C=O)CC#N: 24
- CC#CC[C@@H](N=O)C(N)=O: 340
- N#CC[C@@H](CC=O)C(N)=O: 0

## C5H6FOP (±1.5 kJ/mol)

- FC[P@@H]c1ccco1: 110
- F[P@@H]Cc1ccco1: 0